**Geometry, calculated (gas phase, Å, at the energy minimum)**

38
C13H15N5O4S
H 4.278 2.115 1.062
H -2.447 -1.284 -3.739
C 2.618 1.507 2.269
C -0.745 -1.837 1.341
H -1.172 -1.742 -2.609
N -0.706 4.506 -3.832
C -1.128 -1.159 0.185
N -0.213 1.811 -1.698
C 0.941 -0.106 1.748
H 3.264 0.892 0.296
C 0.293 -1.301 2.087
C -1.469 -3.091 1.767
O 1.887 -2.389 3.335
C -1.594 -0.912 -3.174
C -0.494 0.021 -0.195
H -0.766 -3.816 2.185
H -2.441 1.040 -2.851
H -1.932 -3.544 0.892
O -2.517 -2.814 2.672
H 0.994 1.468 0.275
H 3.060 1.817 3.212
O -0.103 -2.185 4.174
H -1.930 -1.576 -0.405
N -0.580 3.924 -2.689
H -2.825 -0.108 -1.583
C -0.890 0.755 -1.427
H -0.843 -0.556 -3.876
C 3.690 1.216 1.243
N -0.453 2.085 -4.068
C 0.536 0.546 0.592
N 0.734 -2.007 3.291
C -2.033 0.228 -2.252
H -2.103 -2.493 3.480
S -0.627 3.369 -5.038
H 4.353 0.434 1.610
C -0.447 2.559 -2.834
O 1.875 0.333 2.609
H 1.937 2.293 1.941
SMILES: CCOc1cc(/C(CC)=N/c2nnsn2)cc(CO)c1[N+](=O)[O-]